Conformers, calculated (isolated molecules, atoms numbered as in the SMILES, hydrogens last, machine-learned potential, ±0.4 kJ/mol)

C[S@@](=O)[C@H]1C(=O)NC(=O)[C@H]1F

{"conformer": "1", "shape": "C1-S2-C4-C5 70°", "delta_e_kj_per_mol": 0.00}
{"conformer": "2", "shape": "C1-S2-C4-C5 176°", "delta_e_kj_per_mol": 5.67}
{"conformer": "3", "shape": "C1-S2-C4-C5 -34°", "delta_e_kj_per_mol": 9.95}

C[S@@](=O)[C@@H]1C(=O)NC(=O)[C@@H]1N

{"conformer": "1", "shape": "C1-S2-C4-C5 -52°; C8-C10-N11-H18 -44°", "delta_e_kj_per_mol": 0.00}
{"conformer": "2", "shape": "C1-S2-C4-C5 47°; C8-C10-N11-H18 61°; hydrogen bond N11-H···O3 2.15 Å", "delta_e_kj_per_mol": 9.61}
{"conformer": "3", "shape": "C1-S2-C4-C5 -57°; C8-C10-N11-H18 -58°", "delta_e_kj_per_mol": 10.73}
{"conformer": "4", "shape": "C1-S2-C4-C5 -154°; C8-C10-N11-H18 -42°", "delta_e_kj_per_mol": 22.83}

C[S@@](=O)[C@@H]1C(=O)NC(=O)[C@H]1N

{"conformer": "1", "shape": "C1-S2-C4-C5 45°; C8-C10-N11-H18 -166°", "delta_e_kj_per_mol": 0.00}
{"conformer": "2", "shape": "C1-S2-C4-C5 -65°; C8-C10-N11-H18 -164°", "delta_e_kj_per_mol": 2.66}
{"conformer": "3", "shape": "C1-S2-C4-C5 47°; C8-C10-N11-H18 -67°", "delta_e_kj_per_mol": 9.69}
{"conformer": "4", "shape": "C1-S2-C4-C5 46°; C8-C10-N11-H18 -176°", "delta_e_kj_per_mol": 12.72}
{"conformer": "5", "shape": "C1-S2-C4-C5 -175°; C8-C10-N11-H18 -56°", "delta_e_kj_per_mol": 17.43}

C[S@@](=O)[C@H]1C(=O)NC(=O)[C@H]1N

{"conformer": "1", "shape": "C1-S2-C4-C5 77°; C8-C10-N11-H18 -55°; hydrogen bond N11-H···O3 2.27 Å", "delta_e_kj_per_mol": 0.00}
{"conformer": "2", "shape": "C1-S2-C4-C5 165°; C8-C10-N11-H18 -63°; hydrogen bond N11-H···O3 2.15 Å", "delta_e_kj_per_mol": 0.46}
{"conformer": "3", "shape": "C1-S2-C4-C5 78°; C8-C10-N11-H18 89°; hydrogen bond N11-H···O3 2.09 Å", "delta_e_kj_per_mol": 11.90}
{"conformer": "4", "shape": "C1-S2-C4-C5 -45°; C8-C10-N11-H18 -163°", "delta_e_kj_per_mol": 15.33}
{"conformer": "5", "shape": "C1-S2-C4-C5 65°; C8-C10-N11-H18 49°", "delta_e_kj_per_mol": 17.64}

C[S@@](=O)[C@@H]1C(=O)NC(=O)[C@@H]1[SiH3]

{"conformer": "1", "shape": "C1-S2-C4-C5 47°", "delta_e_kj_per_mol": 0.00}
{"conformer": "2", "shape": "C1-S2-C4-C5 -68°", "delta_e_kj_per_mol": 0.01}
{"conformer": "3", "shape": "C1-S2-C4-C5 -172°", "delta_e_kj_per_mol": 24.35}

C[S@@](=O)[C@@H]1C(=O)NC(=O)[C@H]1[SiH3]

{"conformer": "1", "shape": "C1-S2-C4-C5 -63°", "delta_e_kj_per_mol": 0.00}
{"conformer": "2", "shape": "C1-S2-C4-C5 48°", "delta_e_kj_per_mol": 0.62}
{"conformer": "3", "shape": "C1-S2-C4-C5 -170°", "delta_e_kj_per_mol": 18.43}